Tautomeric equilibria, computed (gas phase, 298.15 K, ±0.6 kcal/mol)

tautomer A,tautomer B,ΔH (A to B) (kcal/mol),ΔG (A to B) (kcal/mol)
C=C(O)OC=C(O)C=CCCc1ccccc1,CC(=O)OCC(=O)C=CCCc1ccccc1,-35.7,-35.5
CC(=O)OC=C(O)C=CCCc1ccccc1,CC(=O)OCC(=O)C=CCCc1ccccc1,-7.7,-7.1
C=C(O)OCC(O)=CC=CCc1ccccc1,CC(=O)OCC(=O)C=CCCc1ccccc1,-33.2,-33.8
CC(=O)OCC(=O)CC=CCc1ccccc1,CC(=O)OCC(=O)C=CCCc1ccccc1,-2.2,-2.1
C=C(O)OC=C(O)C=CCF,CC(=O)OCC(=O)C=CCF,-32.4,-32.9
CC(=O)OC=C(O)C=CCF,CC(=O)OCC(=O)C=CCF,-6.8,-6.6
C=C(O)OCC(=O)C=CCF,CC(=O)OCC(=O)C=CCF,-27.2,-27.3
C=C(O)OCC(=O)C=CCN,CC(=O)OCC(=O)C=CCN,-27.2,-28.0
CC(=O)OC=C(O)C=CCN,CC(=O)OCC(=O)C=CCN,-10.2,-10.3
C=C(O)OC=C(O)C=CCN,CC(=O)OCC(=O)C=CCN,-33.1,-33.6
C=C(O)OCC=CC(O)=CC#N,CC(=O)OCC=CC(=O)CC#N,-29.5,-30.5
C=C(O)OCC=CC(=O)CC#N,CC(=O)OCC=CC(=O)CC#N,-26.1,-26.4
CC(=O)OCC=CC(O)=CC#N,CC(=O)OCC=CC(=O)CC#N,-2.2,-2.4
C=C(O)OCC=CC(=O)CC(C)(C)C,CC(=O)OCC=CC(=O)CC(C)(C)C,-25.9,-26.5
CC(=O)OCC=CC(O)=CC(C)(C)C,CC(=O)OCC=CC(=O)CC(C)(C)C,-9.6,-11.1
C=C(O)OCC=CC(O)=CC(C)(C)C,CC(=O)OCC=CC(=O)CC(C)(C)C,-36.1,-36.7
C=C(O)OCC=CC(=O)CC(F)(F)F,CC(=O)OCC=CC(=O)CC(F)(F)F,-26.5,-27.3
C=C(O)OCC=CC(O)=CC(F)(F)F,CC(=O)OCC=CC(=O)CC(F)(F)F,-34.8,-35.8
CC(=O)OCC=CC(O)=CC(F)(F)F,CC(=O)OCC=CC(=O)CC(F)(F)F,-7.1,-7.5
C=C(O)OCC=CC(O)=CC1CC1,CC(=O)OCC=CC(=O)CC1CC1,-32.6,-34.1
CC(=O)OCC=CC(O)=CC1CC1,CC(=O)OCC=CC(=O)CC1CC1,-6.5,-7.2
C=C(O)OCC=CC(=O)CC1CC1,CC(=O)OCC=CC(=O)CC1CC1,-26.4,-27.2
CC(=O)OCC=CC(=O)C=CO,CC(=O)OCC=CC(=O)CC=O,4.2,3.2
CC(=O)OCC=CC(O)=CC=O,CC(=O)OCC=CC(=O)CC=O,5.1,3.8
C=C(O)OCC=CC(=O)CC=O,CC(=O)OCC=CC(=O)CC=O,-26.5,-26.6
C=C(O)OCC=CC(=O)C=CO,CC(=O)OCC=CC(=O)CC=O,-20.8,-22.5